Electron affinities of radicals, computed (gas phase, 298.15 K, from a machine-learned potential, ±2 kJ/mol)

radical,anion,electron affinity (kJ/mol)
CSc1cccc2cc([NH])[nH]c12,CSc1cccc2cc([NH-])[nH]c12,176
CSc1cccc2c1[N]C(N)=C2,CSc1cccc2cc(N)[n-]c12,230